Tautomeric equilibria, calculated (gas phase, 298.15 K, ±0.5 kcal/mol)

tautomer A,tautomer B,ΔH (A to B) (kcal/mol),ΔG (A to B) (kcal/mol)
COC(CC=C(C)O)OC,COC(CCC(C)=O)OC,-8.8,-9.2
C=C(O)CCC(OC)OC,COC(CCC(C)=O)OC,-12.8,-13.0
COC(CCO)(OC)C(=N)O,COC(CCO)(OC)C(N)=O,-13.6,-13.8
COC(CN=C(C)O)(OC)P(C)C,COC(CNC(C)=O)(OC)P(C)C,-12.9,-13.7
C=C(O)NCC(OC)(OC)P(C)C,COC(CNC(C)=O)(OC)P(C)C,-26.2,-25.9
COC(CN=C(C)O)OC,COC(CNC(C)=O)OC,-12.4,-13.2
C=C(O)NCC(OC)OC,COC(CNC(C)=O)OC,-25.5,-25.9
COC(CO)(CC(=N)O)OC,COC(CO)(CC(N)=O)OC,-14.4,-14.1
COC(C=C(N)O)(CO)OC,COC(CO)(CC(N)=O)OC,-19.8,-19.4
C=C(O)OCC(OC)(OC)C(C)C,COC(COC(C)=O)(OC)C(C)C,-26.9,-27.1